Relaxed molecules, computed positions (Å). Atoms in the order of the SMILES, hydrogens last

atom x y z
F1 -0.049 2.607 3.941
C2 0.060 1.688 2.965
C3 -0.348 2.021 1.685
C4 -0.234 1.070 0.681
C5 0.280 -0.200 0.950
C6 0.405 -1.250 -0.140
C7 -0.934 -1.673 -0.692
C8 -1.651 -1.110 -1.681
C9 -1.286 -0.012 -2.552
C10 -0.037 0.423 -2.826
C11 1.203 -0.117 -2.309
C12 1.401 -0.862 -1.208
C13 0.681 -0.494 2.251
C14 0.577 0.446 3.273
H15 -0.745 3.007 1.491
H16 -0.550 1.317 -0.322
H17 0.821 -2.132 0.352
H18 -1.383 -2.521 -0.188
H19 -2.633 -1.531 -1.860
H20 -2.103 0.456 -3.086
H21 0.063 1.211 -3.562
H22 2.083 0.110 -2.899
H23 2.413 -1.204 -1.026
H24 1.083 -1.474 2.476
H25 0.883 0.225 4.283

Bonds of each atom but hydrogen, with their lengths:
F1: C2 1.345
C2: F1 1.345, C3 1.384, C14 1.380
C3: C2 1.384, C4 1.388, H15 1.080
C4: C3 1.388, C5 1.396, H16 1.080
C5: C4 1.396, C6 1.519, C13 1.393
C6: C5 1.519, C7 1.509, C12 1.511, H17 1.092
C7: C6 1.509, C8 1.345, H18 1.084
C8: C7 1.345, C9 1.448, H19 1.083
C9: C8 1.448, C10 1.351, H20 1.082
C10: C9 1.351, C11 1.448, H21 1.083
C11: C10 1.448, C12 1.344, H22 1.084
C12: C6 1.511, C11 1.344, H23 1.084
C13: C5 1.393, C14 1.392, H24 1.083
C14: C2 1.380, C13 1.392, H25 1.078

Double bonds: C7=C8, C9=C10, C11=C12
Aromatic bonds: C2:C3, C2:C14, C3:C4, C4:C5, C5:C13, C13:C14

SMILES: Fc1ccc(C2C=CC=CC=C2)cc1

---

atom x y z
O1 3.433 1.055 -1.794
C2 3.485 -0.122 -0.979
C3 2.636 0.116 0.250
C4 1.188 0.508 -0.040
O5 1.085 1.838 -0.529
C6 0.483 -0.463 -0.987
O7 0.573 -1.791 -0.485
C8 -0.968 -0.066 -1.275
C9 -1.836 -0.074 -0.048
C10 -1.942 1.062 0.759
C11 -2.709 1.053 1.917
C12 -3.370 -0.113 2.263
F13 -4.115 -0.128 3.382
C14 -3.295 -1.257 1.495
C15 -2.523 -1.227 0.336
H16 3.929 0.900 -2.598
H17 3.115 -0.984 -1.537
H18 4.516 -0.325 -0.681
H19 2.647 -0.799 0.843
H20 3.078 0.911 0.850
H21 0.648 0.500 0.910
H22 1.790 1.946 -1.178
H23 1.015 -0.475 -1.939
H24 -0.022 -1.855 0.269
H25 -0.964 0.927 -1.721
H26 -1.361 -0.769 -2.010
H27 -1.411 1.961 0.474
H28 -2.799 1.926 2.544
H29 -3.835 -2.144 1.796
H30 -2.469 -2.110 -0.288

Bonds of each atom but hydrogen, with their lengths:
O1: C2 1.433, H16 0.957
C2: O1 1.433, C3 1.513, H17 1.091, H18 1.092
C3: C2 1.513, C4 1.528, H19 1.090, H20 1.090
C4: C3 1.528, O5 1.421, C6 1.529, H21 1.093
O5: C4 1.421, H22 0.964
C6: C4 1.529, O7 1.423, C8 1.532, H23 1.091
O7: C6 1.423, H24 0.963
C8: C6 1.532, C9 1.503, H25 1.089, H26 1.090
C9: C8 1.503, C10 1.397, C15 1.396
C10: C9 1.397, C11 1.389, H27 1.082
C11: C10 1.389, C12 1.384, H28 1.079
C12: C11 1.384, F13 1.344, C14 1.380
F13: C12 1.344
C14: C12 1.380, C15 1.393, H29 1.081
C15: C9 1.396, C14 1.393, H30 1.083

Aromatic bonds: C9:C10, C9:C15, C10:C11, C11:C12, C12:C14, C14:C15

SMILES: OCC[C@@H](O)[C@@H](O)Cc1ccc(F)cc1

---

atom x y z
O1 0.980 -2.355 -1.944
C2 1.394 -1.892 -0.910
C3 0.709 -0.777 -0.232
C4 -0.409 -0.064 -0.521
C5 -0.463 0.835 0.561
N6 -1.476 1.855 0.778
O7 -1.383 2.554 1.766
O8 -2.348 1.911 -0.078
N9 0.512 0.695 1.423
O10 1.263 -0.334 0.920
H11 2.297 -2.268 -0.408
H12 -1.078 -0.160 -1.355

Bonds of each atom but hydrogen, with their lengths:
O1: C2 1.206
C2: O1 1.206, C3 1.474, H11 1.099
C3: C2 1.474, C4 1.357, O10 1.353
C4: C3 1.357, C5 1.408, H12 1.073
C5: C4 1.408, N6 1.454, N9 1.309
N6: C5 1.454, O7 1.214, O8 1.223
O7: N6 1.214
O8: N6 1.223
N9: C5 1.309, O10 1.370
O10: C3 1.353, N9 1.370

Double bonds: O1=C2, N6=O7
Aromatic bonds: C3:C4, C3:O10, C4:C5, C5:N9, N9:O10

SMILES: O=Cc1cc([N+](=O)[O-])no1

---

atom x y z
C1 2.820 -0.764 -1.748
C2 1.572 -0.517 -1.335
C3 1.126 -0.778 0.029
C4 -0.102 -0.558 0.445
C5 -1.326 -0.337 0.843
C6 -1.768 0.975 1.449
C7 -2.853 1.585 0.677
N8 -3.713 2.046 0.058
H9 3.123 -0.564 -2.763
H10 3.560 -1.174 -1.074
H11 0.840 -0.108 -2.019
H12 1.852 -1.180 0.727
H13 -2.074 -1.114 0.749
H14 -0.932 1.670 1.495
H15 -2.128 0.817 2.467

Bonds of each atom but hydrogen, with their lengths:
C1: C2 1.338, H9 1.078, H10 1.082
C2: C1 1.338, C3 1.459, H11 1.082
C3: C2 1.459, C4 1.315, H12 1.084
C4: C3 1.315, C5 1.306
C5: C4 1.306, C6 1.511, H13 1.083
C6: C5 1.511, C7 1.465, H14 1.088, H15 1.091
C7: C6 1.465, N8 1.156
N8: C7 1.156

Double bonds: C1=C2, C3=C4, C4=C5
Triple bond: C7#N8

SMILES: C=CC=C=CCC#N

---

atom x y z
C1 2.095 -1.450 -1.379
C2 1.348 -0.215 -0.901
C3 -0.057 -0.507 -0.396
Cl4 0.025 -1.597 1.044
P5 -1.027 1.047 -0.122
C6 -0.246 1.697 1.402
C7 -2.573 0.362 0.580
H8 3.076 -1.180 -1.766
H9 2.232 -2.163 -0.568
H10 1.544 -1.949 -2.177
H11 1.912 0.284 -0.110
H12 1.248 0.500 -1.722
H13 -0.604 -1.085 -1.144
H14 -0.833 2.548 1.745
H15 0.759 2.054 1.185
H16 -0.202 0.948 2.192
H17 -3.101 -0.205 -0.186
H18 -2.385 -0.281 1.438
H19 -3.212 1.192 0.882

Bonds of each atom but hydrogen, with their lengths:
C1: C2 1.520, H8 1.089, H9 1.089, H10 1.091
C2: C1 1.520, C3 1.521, H11 1.092, H12 1.093
C3: C2 1.521, Cl4 1.808, P5 1.852, H13 1.092
Cl4: C3 1.808
P5: C3 1.852, C6 1.832, C7 1.831
C6: P5 1.832, H14 1.089, H15 1.088, H16 1.090
C7: P5 1.831, H17 1.090, H18 1.089, H19 1.090

SMILES: CC[C@@H](Cl)P(C)C

---

atom x y z
C1 -1.217 -3.262 -1.465
C2 0.012 -2.540 -1.015
C3 0.094 -1.297 -0.506
C4 -1.033 -0.410 -0.296
C5 -1.005 0.843 0.210
C6 0.108 1.633 0.670
C7 0.127 2.902 1.175
C8 1.487 3.208 1.474
C9 2.199 2.106 1.130
O10 1.381 1.138 0.640
H11 -1.135 -3.533 -2.519
H12 -1.337 -4.192 -0.907
H13 -2.123 -2.676 -1.338
H14 0.940 -3.091 -1.116
H15 1.070 -0.926 -0.232
H16 -2.010 -0.781 -0.571
H17 -1.948 1.368 0.298
H18 -0.735 3.533 1.313
H19 1.883 4.118 1.886
H20 3.244 1.861 1.168

Bonds of each atom but hydrogen, with their lengths:
C1: C2 1.495, H11 1.091, H12 1.091, H13 1.086
C2: C1 1.495, C3 1.346, H14 1.084
C3: C2 1.346, C4 1.449, H15 1.079
C4: C3 1.449, C5 1.352, H16 1.081
C5: C4 1.352, C6 1.440, H17 1.083
C6: C5 1.440, C7 1.366, O10 1.366
C7: C6 1.366, C8 1.426, H18 1.077
C8: C7 1.426, C9 1.356, H19 1.075
C9: C8 1.356, O10 1.359, H20 1.074
O10: C6 1.366, C9 1.359

Double bonds: C2=C3, C4=C5
Aromatic bonds: C6:C7, C6:O10, C7:C8, C8:C9, C9:O10

SMILES: C/C=C\C=C/c1ccco1

---

atom x y z
C1 -0.001 -0.071 -4.451
C2 0.617 -0.955 -3.401
O3 1.220 -1.969 -3.694
C4 0.488 -0.580 -1.971
C5 -0.139 0.520 -1.535
C6 -0.260 0.920 -0.108
O7 -0.809 1.972 0.156
C8 0.328 0.025 0.959
C9 -0.013 0.444 2.383
C10 -1.486 0.206 2.686
C11 0.867 -0.314 3.370
H12 0.184 -0.505 -5.428
H13 -1.074 0.024 -4.288
H14 0.428 0.930 -4.407
H15 0.956 -1.277 -1.286
H16 -0.598 1.217 -2.224
H17 -0.001 -1.004 0.780
H18 1.412 0.020 0.808
H19 0.190 1.513 2.473
H20 -1.721 -0.859 2.609
H21 -1.727 0.525 3.700
H22 -2.128 0.752 2.000
H23 0.640 -0.022 4.395
H24 1.926 -0.123 3.190
H25 0.701 -1.389 3.285

Bonds of each atom but hydrogen, with their lengths:
C1: C2 1.505, H12 1.085, H13 1.089, H14 1.090
C2: C1 1.505, O3 1.216, C4 1.484
O3: C2 1.216
C4: C2 1.484, C5 1.339, H15 1.084
C5: C4 1.339, C6 1.487, H16 1.082
C6: C5 1.487, O7 1.216, C8 1.512
O7: C6 1.216
C8: C6 1.512, C9 1.523, H17 1.095, H18 1.094
C9: C8 1.523, C10 1.523, C11 1.524, H19 1.092
C10: C9 1.523, H20 1.093, H21 1.090, H22 1.087
C11: C9 1.524, H23 1.090, H24 1.091, H25 1.091

Double bonds: C2=O3, C4=C5, C6=O7

SMILES: CC(=O)/C=C/C(=O)CC(C)C

---

atom x y z
C1 -2.224 -0.901 -0.734
S2 -1.471 0.454 -1.633
O3 -1.787 1.690 -0.867
C4 0.272 0.079 -1.245
C5 0.623 0.558 0.140
N6 1.765 1.536 0.225
O7 2.093 2.039 -0.813
C8 0.873 -0.569 1.138
N9 1.623 -0.240 2.208
O10 0.380 -1.669 0.972
H11 -1.939 -1.841 -1.203
H12 -1.900 -0.887 0.303
H13 -3.298 -0.750 -0.807
H14 0.435 -0.990 -1.364
H15 0.849 0.637 -1.980
H16 -0.210 1.166 0.532
H17 2.096 0.644 2.250
H18 1.823 -0.957 2.881

Bonds of each atom but hydrogen, with their lengths:
C1: S2 1.792, H11 1.088, H12 1.087, H13 1.087
S2: C1 1.792, O3 1.488, C4 1.825
O3: S2 1.488
C4: S2 1.825, C5 1.507, H14 1.088, H15 1.088
C5: C4 1.507, N6 1.506, C8 1.526, H16 1.103
N6: C5 1.506, O7 1.199
O7: N6 1.199
C8: C5 1.526, N9 1.347, O10 1.217
N9: C8 1.347, H17 1.003, H18 1.004
O10: C8 1.217

Double bonds: S2=O3, N6=O7, C8=O10

SMILES: C[S@@](=O)C[C@H](N=O)C(N)=O